# Enthalpies of homolysis (calculated, gas phase, 298.15 K, some bonds left out, ±0.5 kcal/mol)

## C=CC(C)(C)CSC

bond  radicals formed          enthalpy of homolysis (kcal/mol)
C-C   [CH]=C + CSC[C](C)C      95.5
C-C   C=C[C](C)CSC + [CH3]     71.1
C-C   C=C[C](C)C + [CH2]SC     64.5
C-S   [CH2]C(C)(C)C=C + C[S]   73.1
C-S   C=CC(C)(C)C[S] + [CH3]   72.5
C-H   [CH]=CC(C)(C)CSC + [H]   110.6
C-H   C=[C]C(C)(C)CSC + [H]    107.5
C-H   [CH2]C(C)(C=C)CSC + [H]  102.4
C-H   C=CC(C)(C)[CH]SC + [H]   92.8
C-H   [CH2]SCC(C)(C)C=C + [H]  93.5

## C=CC(O)C(=O)OCC(=O)OC

bond  radicals formed                  enthalpy of homolysis (kcal/mol)
C-C   [CH]=C + COC(=O)COC(=O)[CH]O     85.8
C-O   C=C[CH]C(=O)OCC(=O)OC + [OH]     77.0
C-C   C=C[CH]O + COC(=O)CO[C]=O        75.8
C-O   C=CC(O)C([O])=O + [CH2]C(=O)OC   86.1
C-C   [CH2]OC(=O)C(O)C=C + CO[C]=O     91.3
C-O   C=CC(O)C(=O)OC[C]=O + C[O]       100.9
C-O   C=CC(O)C(=O)OCC([O])=O + [CH3]   90.4
C-H   [CH]=CC(O)C(=O)OCC(=O)OC + [H]   112.2
C-H   C=[C]C(O)C(=O)OCC(=O)OC + [H]    110.6
C-H   C=C[C](O)C(=O)OCC(=O)OC + [H]    72.8
O-H   C=CC([O])C(=O)OCC(=O)OC + [H]    111.4
C-H   C=CC(O)C(=O)O[CH]C(=O)OC + [H]   95.0
C-H   [CH2]OC(=O)COC(=O)C(O)C=C + [H]  100.2

## C=CNC(C=C)C=C

bond  radicals formed         enthalpy of homolysis (kcal/mol)
C-N   [CH]=C + C=CC([NH])C=C  100.1
C-N   C=C[NH] + C=C[CH]C=C    46.7
C-C   C=C[CH]NC=C + [CH]=C    77.4
C-H   [CH]=CNC(C=C)C=C + [H]  112.6
C-H   C=[C]NC(C=C)C=C + [H]   106.5
N-H   C=C[N]C(C=C)C=C + [H]   85.6
C-H   C=CN[C](C=C)C=C + [H]   71.8
C-H   C=[C]C(C=C)NC=C + [H]   107.8
C-H   [CH]=CC(C=C)NC=C + [H]  111.7

## CC(CCl)CC(=O)O

bond  radicals formed           enthalpy of homolysis (kcal/mol)
C-C   [CH3] + O=C(O)C[CH]CCl    89.0
C-C   C[CH]CC(=O)O + [CH2]Cl    88.3
C-Cl  [CH2]C(C)CC(=O)O + [Cl]   86.1
C-C   C[CH]CCl + [CH2]C(=O)O    84.3
C-C   [CH2]C(C)CCl + O=[C]O     93.9
C-O   CC(CCl)C[C]=O + [OH]      109.8
C-H   [CH2]C(CCl)CC(=O)O + [H]  102.9
C-H   C[C](CCl)CC(=O)O + [H]    96.8
C-H   CC([CH]Cl)CC(=O)O + [H]   98.4
C-H   CC([CH]C(=O)O)CCl + [H]   95.3
O-H   CC(CCl)CC([O])=O + [H]    110.3

## CCC=CS(C)(=O)=O

bond  radicals formed             enthalpy of homolysis (kcal/mol)
C-C   [CH3] + [CH2]C=CS(C)(=O)=O  76.1
C-C   [CH2]C + [CH]=CS(C)(=O)=O   102.0
C-S   [CH]=CCC + C[S](=O)=O       82.7
C-S   CCC=C[S](=O)=O + [CH3]      71.8
C-H   [CH2]CC=CS(C)(=O)=O + [H]   102.4
C-H   C[CH]C=CS(C)(=O)=O + [H]    84.5
C-H   CC[C]=CS(C)(=O)=O + [H]     107.4
C-H   CCC=[C]S(C)(=O)=O + [H]     111.6
C-H   [CH2]S(=O)(=O)C=CCC + [H]   104.2

## NC(=O)c1cccc(S(N)(=O)=O)c1

bond  radicals formed                      enthalpy of homolysis (kcal/mol)
C-N   [NH2] + NS(=O)(=O)c1cccc([C]=O)c1    99.2
C-C   N[C]=O + NS(=O)(=O)c1c[c]ccc1        100.9
C-S   NC(=O)c1c[c]ccc1 + N[S](=O)=O        84.7
N-S   NC(=O)c1cccc([S](=O)=O)c1 + [NH2]    76.7
N-H   [NH]C(=O)c1cccc(S(N)(=O)=O)c1 + [H]  111.2
C-H   NC(=O)c1[c]ccc(S(N)(=O)=O)c1 + [H]   112.1
C-H   NC(=O)c1c[c]cc(S(N)(=O)=O)c1 + [H]   113.4
C-H   NC(=O)c1cc[c]c(S(N)(=O)=O)c1 + [H]   114.5
N-H   [NH]S(=O)(=O)c1cccc(C(N)=O)c1 + [H]  106.1
C-H   NC(=O)c1[c]c(S(N)(=O)=O)ccc1 + [H]   112.7

## O=Cc1ccc(O[N+](=O)[O-])cc1

bond  radicals formed                     enthalpy of homolysis (kcal/mol)
C-C   [CH]=O + O=[N+]([O-])Oc1cc[c]cc1    98.7
C-O   O=Cc1cc[c]cc1 + [O][N+](=O)[O-]     93.2
C-H   O=[C]c1ccc(O[N+](=O)[O-])cc1 + [H]  91.2
C-H   O=Cc1[c]cc(O[N+](=O)[O-])cc1 + [H]  113.9
C-H   O=Cc1c[c]c(O[N+](=O)[O-])cc1 + [H]  115.3
N-O   [O]c1ccc(C=O)cc1 + O=[N+][O-]       17.2